## Computed isomers of C9H14F3NO (gas phase, 298.15 K, ±0.01 eV)

isomer: ΔH relative to the lowest isomer listed (eV)
- FC(F)(F)[C@@]12CCNC[C@H]1CCCO2: 0.031
- FC(F)(F)[C@@]12CCNC[C@@H]1CCCO2: 0.000